# Proton affinities, computed (gas phase, 298.15 K, machine-learned potential, ±0.02 eV)

## C=CCN1C=CC=CC1

ion formed: atom, proton affinity (eV)
C=CC[NH+]1C=CC=CC1: N, 9.614

## CC1CC(NO)CO1

CC1CC([NH2+]O)CO1: N, 9.321
CC1CC(NO)C[OH+]1: O, 8.940

## NC(=O)C1C=COC1

NC(=[OH+])C1C=COC1: O, 9.091
NC(=O)C1C=C[OH+]C1: O, 8.056

## C=CC(OC)OC#N

C=CC(OC#N)[OH+]C: O, 7.658

## OCc1cccnc1S

OCc1ccc[nH+]c1S: N, 9.702
OCc1cccnc1[SH2+]: S, 8.437
[OH2+]Cc1cccnc1S: O, 8.364

## Fc1ncccn1

Fc1nccc[nH+]1: N, 8.798

## CS(=O)C=NO

CS(=[OH+])C=NO: O, 8.955
CS(=O)C=[NH+]O: N, 8.645

## C#Cc1cscn1

C#Cc1csc[nH+]1: N, 9.320